Conformers of NS(=O)(=O)/C(=C/c1ccnc2c1CCCC2)C1CCCCC1 (calculated, isolated molecules, atoms numbered as in the SMILES, hydrogens last, ±0.004 eV)

conformer: shape, ΔE (eV)
1: H23-N1-S2-O3 -122°; N1-S2-C5-C6 -12°; C5-C6-C7-C8 -101°; S2-C5-C17-C18 41°; C5 on C17 equatorial, 0.000
2: H23-N1-S2-O3 -10°; N1-S2-C5-C6 -122°; C5-C6-C7-C8 -89°; S2-C5-C17-C18 -119°; C5 on C17 equatorial, 0.078
3: H23-N1-S2-O3 4°; N1-S2-C5-C6 -13°; C5-C6-C7-C8 -111°; S2-C5-C17-C18 43°; C5 on C17 equatorial, 0.088
4: H23-N1-S2-O3 -14°; N1-S2-C5-C6 -129°; C5-C6-C7-C8 -112°; S2-C5-C17-C18 36°; C5 on C17 equatorial, 0.092
5: H23-N1-S2-O3 2°; N1-S2-C5-C6 -10°; C5-C6-C7-C8 71°; S2-C5-C17-C18 40°; C5 on C17 equatorial, 0.131